Geometry (computed, gas phase, Å, at the energy minimum)

25
C11H11NS2
H -2.77 1.85 0.43
H -0.07 -3.06 -0.52
H 0.80 -0.09 -2.25
N 4.45 0.98 1.60
C 1.07 0.22 2.14
C 1.88 0.97 1.29
C 3.30 0.97 1.46
H 0.37 -0.73 -3.93
C -0.07 1.70 0.08
C -0.31 0.22 1.96
H 0.22 -1.33 -0.28
C -0.39 -2.06 -0.82
C 0.32 -0.84 -2.86
H -0.52 2.26 -0.73
C -0.30 -1.88 -2.29
H 1.94 2.30 -0.40
H -2.89 0.49 1.56
C -0.89 0.95 0.93
H 1.52 -0.35 2.94
S -2.78 -0.17 -0.76
S -2.11 -2.00 -0.20
C 1.30 1.72 0.25
H -0.79 -2.63 -2.90
C -2.36 0.87 0.69
H -0.93 -0.37 2.62

Structure: C=CCSSCc1ccc(C#N)cc1

27
C9H16S2
H -2.74 1.87 2.77
H 3.27 -0.88 -0.41
C -1.96 1.12 2.66
H 0.07 1.82 -1.44
C -2.81 -0.96 1.23
H 3.26 0.77 0.24
H 1.39 -1.66 -1.91
C 0.68 -0.25 0.26
H -2.48 -2.35 -0.32
H -3.37 -2.99 1.06
H 0.09 -0.55 -2.36
C -2.44 -0.01 1.89
H -1.63 0.81 3.65
H 0.96 -1.29 0.48
C 1.14 1.72 -1.24
C 1.15 -0.62 -2.12
H -0.39 -0.24 0.04
C 2.99 0.16 -0.62
S -0.59 2.01 1.85
C -3.23 -2.11 0.43
H 1.69 2.05 -2.12
C 1.50 0.27 -0.92
H -4.17 -1.90 -0.08
H 1.72 -0.30 -3.00
S 0.90 0.63 1.85
H 3.57 0.50 -1.47
H 1.40 2.38 -0.41

Structure: CC#CCSSCC(C)(C)C

23
C8H12OS2
C -1.31 1.60 -0.27
H -1.29 3.71 -0.61
C -1.53 2.81 -1.15
H -0.65 -0.78 0.79
C 1.92 -1.58 0.52
H 1.55 -3.61 0.07
H -2.38 -0.98 0.50
C -1.40 -0.90 0.01
H 2.75 1.18 1.97
H -0.93 2.73 -2.06
H -2.57 2.84 -1.46
S 0.60 -2.37 -1.75
H 2.08 0.15 3.24
H -2.21 0.23 -1.65
C 1.95 0.48 2.21
C 1.82 -2.68 -0.43
O -1.09 1.71 0.92
S -1.18 -2.52 -0.78
H 2.76 -2.83 -0.96
H 0.99 1.01 2.14
C 1.96 -0.65 1.29
C -1.37 0.26 -0.96
H -0.47 0.19 -1.58

Structure: CC#CCSSCCC(C)=O

26
C11H12OS2
H 2.10 0.05 1.21
C -1.49 2.67 0.17
C 0.95 0.25 -2.47
H 1.96 2.15 -2.51
C 1.04 -0.94 -0.38
C 0.91 -2.19 1.65
H 0.03 -1.67 -2.12
C -2.22 0.14 0.59
S -1.94 -1.88 2.45
C -2.49 -1.26 0.80
H -3.56 -1.47 0.80
H -1.48 3.23 1.10
H -0.49 2.70 -0.26
H 1.96 -1.97 1.89
H -2.01 -1.87 0.04
H 0.62 0.31 -3.50
C 1.70 1.28 -1.92
H 2.70 1.99 -0.15
S -0.09 -1.09 2.67
O 0.66 -2.09 0.27
C 1.79 0.08 0.18
H 0.68 -3.22 1.91
C 2.12 1.19 -0.60
C 0.62 -0.86 -1.71
H -2.17 3.17 -0.52
C -1.90 1.29 0.40

Structure: CC#CCSSCOc1ccccc1